# Conformers, computed (isolated molecules, atoms numbered as in the SMILES, hydrogens last, from a machine-learned potential, ±0.1 kcal/mol)

## C=CC[C@@](N)(O)c1ccc([N+](=O)[O-])cc1

conformer: shape, energy above the lowest (kcal/mol)
1: C1-C2-C3-C4 106°; C2-C3-C4-N5 -178°; C3-C4-N5-H21 63°; C3-C4-O6-H23 36°; C3-C4-C7-C8 67°, 0.00
2: C1-C2-C3-C4 105°; C2-C3-C4-N5 -64°; C3-C4-N5-H21 173°; C3-C4-O6-H23 -66°; C3-C4-C7-C8 79°, 0.65
3: C1-C2-C3-C4 -119°; C2-C3-C4-N5 -177°; C3-C4-N5-H21 63°; C3-C4-O6-H23 -179°; C3-C4-C7-C8 84°, 0.94
4: C1-C2-C3-C4 -109°; C2-C3-C4-N5 64°; C3-C4-N5-H21 -165°; C3-C4-O6-H23 -80°; C3-C4-C7-C8 90°, 1.23
5: C1-C2-C3-C4 118°; C2-C3-C4-N5 58°; C3-C4-N5-H21 174°; C3-C4-O6-H23 -52°; C3-C4-C7-C8 89°, 1.71

## C=CC[C@@](N)(O)c1ccccc1

1: C1-C2-C3-C4 106°; C2-C3-C4-N5 -178°; C3-C4-N5-H18 -178°; C3-C4-O6-H20 39°; C3-C4-C7-C8 67°, 0.00
2: C1-C2-C3-C4 -101°; C2-C3-C4-N5 -61°; C3-C4-N5-H18 -179°; C3-C4-O6-H20 -45°; C3-C4-C7-C8 77°, 0.28
3: C1-C2-C3-C4 119°; C2-C3-C4-N5 62°; C3-C4-N5-H18 -178°; C3-C4-O6-H20 171°; C3-C4-C7-C8 97°, 1.02
4: C1-C2-C3-C4 -110°; C2-C3-C4-N5 65°; C3-C4-N5-H18 -43°; C3-C4-O6-H20 -79°; C3-C4-C7-C8 91°, 1.17
5: C1-C2-C3-C4 -106°; C2-C3-C4-N5 -59°; C3-C4-N5-H18 -179°; C3-C4-O6-H20 -55°; C3-C4-C7-C8 -113°, 1.77

## C=CC[C@@H](N)O

1: C1-C2-C3-C4 108°; C2-C3-C4-N5 178°; C3-C4-N5-H13 64°; C3-C4-O6-H15 44°, 0.00
2: C1-C2-C3-C4 -116°; C2-C3-C4-N5 67°; C3-C4-N5-H13 -45°; C3-C4-O6-H15 -79°, 0.60
3: C1-C2-C3-C4 -115°; C2-C3-C4-N5 66°; C3-C4-N5-H13 46°; C3-C4-O6-H15 -166°, 1.05
4: C1-C2-C3-C4 -121°; C2-C3-C4-N5 176°; C3-C4-N5-H13 65°; C3-C4-O6-H15 173°, 1.16
5: C1-C2-C3-C4 122°; C2-C3-C4-N5 65°; C3-C4-N5-H13 -178°; C3-C4-O6-H15 61°, 1.35

15
C=CC[C@@H](N)O conformer 1, 0.00 kcal/mol
C -0.5497 -1.9811 1.1833
C 0.4299 -1.1430 0.8432
C 0.5004 -0.4072 -0.4564
C 0.2240 1.0817 -0.2740
N 0.3504 1.7641 -1.5254
O -1.0828 1.2839 0.2614
H -1.3528 -2.2109 0.4950
H -0.5644 -2.4690 2.1470
H 1.2203 -0.9402 1.5588
H -0.2355 -0.8076 -1.1574
H 1.4897 -0.5106 -0.9024
H 0.9617 1.5093 0.4120
H -0.3636 1.4320 -2.1620
H 0.1885 2.7532 -1.3924
H -1.2162 0.6454 0.9692

15
C=CC[C@@H](N)O conformer 2, 0.60 kcal/mol
C -1.3157 1.8649 -0.4072
C -1.2961 0.5440 -0.2291
C -0.4272 -0.1631 0.7612
C 0.5847 -1.0880 0.0916
N 1.5351 -0.2946 -0.6575
O 1.2867 -1.8597 1.0403
H -1.9571 2.3257 -1.1445
H -0.6963 2.5180 0.1937
H -1.9330 -0.0802 -0.8481
H -1.0315 -0.7788 1.4284
H 0.1201 0.5607 1.3688
H 0.0512 -1.8240 -0.5184
H 1.0632 0.4231 -1.1918
H 2.0611 -0.8737 -1.2975
H 1.9547 -1.2743 1.4102

15
C=CC[C@@H](N)O conformer 3, 1.05 kcal/mol
C -0.8743 -0.2882 -2.1347
C -0.4744 -0.8930 -1.0171
C -0.7226 -0.3751 0.3620
C 0.5701 0.0002 1.0779
N 1.2962 1.1181 0.5130
O 0.2070 0.3189 2.4025
H -0.6641 -0.7052 -3.1090
H -1.4360 0.6362 -2.0991
H 0.0813 -1.8224 -1.0931
H -1.2283 -1.1315 0.9652
H -1.3644 0.5079 0.3321
H 1.2530 -0.8570 1.0629
H 0.6551 1.8765 0.3097
H 1.7333 0.8532 -0.3598
H 0.9681 0.7614 2.7873

15
C=CC[C@@H](N)O conformer 4, 1.16 kcal/mol
C 2.5619 0.4539 -0.1245
C 1.3374 0.6386 0.3669
C 0.2992 -0.4353 0.4393
C -0.9602 -0.0912 -0.3370
N -1.8752 -1.1999 -0.3017
O -1.4656 1.1090 0.2512
H 2.8779 -0.5122 -0.4965
H 3.2799 1.2601 -0.1634
H 1.0447 1.6156 0.7305
H 0.6934 -1.3745 0.0547
H -0.0002 -0.5959 1.4797
H -0.7100 0.0968 -1.3841
H -2.1962 -1.3550 0.6455
H -2.6859 -1.0296 -0.8806
H -2.2010 1.4195 -0.2800

## C=CCC[C@@](N)(O)CC=C

1: C1-C2-C3-C4 119°; C2-C3-C4-C5 174°; C3-C4-C5-N6 -180°; C4-C5-N6-H18 59°; C4-C5-O7-H20 169°, 0.00
2: C1-C2-C3-C4 119°; C2-C3-C4-C5 172°; C3-C4-C5-N6 -178°; C4-C5-N6-H18 -54°; C4-C5-O7-H20 -76°, 0.55
3: C1-C2-C3-C4 123°; C2-C3-C4-C5 -66°; C3-C4-C5-N6 -54°; C4-C5-N6-H18 -66°; C4-C5-O7-H20 -61°, 0.67
4: C1-C2-C3-C4 0°; C2-C3-C4-C5 179°; C3-C4-C5-N6 -60°; C4-C5-N6-H18 -44°; C4-C5-O7-H20 -84°, 0.71
5: C1-C2-C3-C4 -126°; C2-C3-C4-C5 65°; C3-C4-C5-N6 -76°; C4-C5-N6-H18 60°; C4-C5-O7-H20 -70°, 1.27

## C=CCC[C@@](N)(O)CCO

1: C1-C2-C3-C4 118°; C2-C3-C4-C5 174°; C3-C4-C5-N6 179°; C4-C5-N6-H18 54°; C4-C5-O7-H20 73°; hydrogen bond O10-H···N6 1.99 Å, 0.00
2: C1-C2-C3-C4 102°; C2-C3-C4-C5 56°; C3-C4-C5-N6 -86°; C4-C5-N6-H18 165°; C4-C5-O7-H20 165°; hydrogen bond O7-H···O10 1.99 Å, 1.82
3: C1-C2-C3-C4 117°; C2-C3-C4-C5 176°; C3-C4-C5-N6 -172°; C4-C5-N6-H18 -176°; C4-C5-O7-H20 -171°; hydrogen bond N6-H···O10 2.25 Å; hydrogen bond O7-H···O10 2.28 Å, 1.83
4: C1-C2-C3-C4 131°; C2-C3-C4-C5 -87°; C3-C4-C5-N6 -174°; C4-C5-N6-H18 -61°; C4-C5-O7-H20 -174°; hydrogen bond O10-H···N6 2.00 Å, 1.98
5: C1-C2-C3-C4 116°; C2-C3-C4-C5 178°; C3-C4-C5-N6 -57°; C4-C5-N6-H18 -40°; C4-C5-O7-H20 -87°; hydrogen bond N6-H···O10 2.09 Å, 2.15

## C=CCC[C@@](N)(O)OC

1: C1-C2-C3-C4 -118°; C2-C3-C4-C5 68°; C3-C4-C5-N6 175°; C4-C5-N6-H17 -41°; C4-C5-O7-H19 51°, 0.00
2: C1-C2-C3-C4 116°; C2-C3-C4-C5 176°; C3-C4-C5-N6 -178°; C4-C5-N6-H17 -65°; C4-C5-O7-H19 -158°, 0.30
3: C1-C2-C3-C4 120°; C2-C3-C4-C5 179°; C3-C4-C5-N6 64°; C4-C5-N6-H17 38°; C4-C5-O7-H19 -164°, 0.32
4: C1-C2-C3-C4 2°; C2-C3-C4-C5 -180°; C3-C4-C5-N6 64°; C4-C5-N6-H17 36°; C4-C5-O7-H19 -163°, 0.42
5: C1-C2-C3-C4 -1°; C2-C3-C4-C5 178°; C3-C4-C5-N6 -178°; C4-C5-N6-H17 53°; C4-C5-O7-H19 -158°, 0.47